Isomers (calculated, gas phase, 298.15 K, ±1.5 kJ/mol)

C8H7ClS

isomer: relative enthalpy (kJ/mol)
Sc1cccc(/C=C/Cl)c1: 5.5
S/C=C/c1ccc(Cl)cc1: 0.0

C2H5ClN2S

CNC(=S)NCl: 120.0
NC(=S)NCCl: 0.0